## Computed conformers of CS[C@H]1CCC[C@@H](OCCc2ccccc2)CC1 (gas phase, atoms numbered as in the SMILES, hydrogens last, machine-learned potential, ±0.4 kJ/mol)

conformer: shape, ΔE (kJ/mol)
- 1: C1-S2-C3-C4 -74°; C6-C7-O8-C9 -161°; C7-O8-C9-C10 -152°; O8-C9-C10-C11 60°; C9-C10-C11-C12 -101°, 0.00
- 2: C1-S2-C3-C4 167°; C6-C7-O8-C9 -66°; C7-O8-C9-C10 -164°; O8-C9-C10-C11 66°; C9-C10-C11-C12 94°, 5.00
- 3: C1-S2-C3-C4 62°; C6-C7-O8-C9 -65°; C7-O8-C9-C10 167°; O8-C9-C10-C11 -66°; C9-C10-C11-C12 -93°, 5.17
- 4: C1-S2-C3-C4 61°; C6-C7-O8-C9 -150°; C7-O8-C9-C10 86°; O8-C9-C10-C11 -179°; C9-C10-C11-C12 -87°, 9.10
- 5: C1-S2-C3-C4 162°; C6-C7-O8-C9 -154°; C7-O8-C9-C10 79°; O8-C9-C10-C11 58°; C9-C10-C11-C12 -102°, 10.45